Electron affinities of radicals, computed (isolated molecules, 298.15 K, machine-learned potential, ±2 kJ/mol):

{"radical": "CC(C)(C)c1c[nH]c(C[NH])n1", "anion": "CC(C)(C)c1c[nH]c(C[NH-])n1", "electron_affinity_kj_per_mol": 138}
{"radical": "CC(C)(C)c1c[nH]c([NH])n1", "anion": "CC(C)(C)c1c[nH]c([NH-])n1", "electron_affinity_kj_per_mol": 147}
{"radical": "CC(C)(C)C1=C[N]C(N)=N1", "anion": "CC(C)(C)c1c[n-]c(N)n1", "electron_affinity_kj_per_mol": 185}
{"radical": "CC(C)(C)C1=C[N]C(C2CC2)=N1", "anion": "CC(C)(C)c1c[n-]c(C2CC2)n1", "electron_affinity_kj_per_mol": 228}
{"radical": "CC(C)(C)c1c[nH]c([S])n1", "anion": "CC(C)(C)c1c[nH]c([S-])n1", "electron_affinity_kj_per_mol": 230}
{"radical": "CC(C)(C)C1=C[N]C(S)=N1", "anion": "CC(C)(C)c1c[n-]c(S)n1", "electron_affinity_kj_per_mol": 242}
{"radical": "CC(C)(C)C1=C[N]C(C(C)(C)C)=N1", "anion": "CC(C)(C)c1c[n-]c(C(C)(C)C)n1", "electron_affinity_kj_per_mol": 242}
{"radical": "CC(C)(C)C1=C[N]C(CN)=N1", "anion": "CC(C)(C)c1c[n-]c(CN)n1", "electron_affinity_kj_per_mol": 251}
{"radical": "CC(C)(C)C1=C[N]C(Cc2ccccc2)=N1", "anion": "CC(C)(C)c1c[n-]c(Cc2ccccc2)n1", "electron_affinity_kj_per_mol": 252}
{"radical": "CC(C)(C)C1=C[N]C(Br)=N1", "anion": "CC(C)(C)c1c[n-]c(Br)n1", "electron_affinity_kj_per_mol": 280}
{"radical": "CC(C)(C)C1=C[N]C(C(N)=O)=N1", "anion": "CC(C)(C)c1c[n-]c(C(N)=O)n1", "electron_affinity_kj_per_mol": 297}
{"radical": "CC(C)(C)c1c[nH]c(C([NH])=O)n1", "anion": "CC(C)(C)c1c[nH]c(C([NH-])=O)n1", "electron_affinity_kj_per_mol": 306}
{"radical": "CC(C)(C)C1=C[N]C(C=O)=N1", "anion": "CC(C)(C)c1c[n-]c(C=O)n1", "electron_affinity_kj_per_mol": 312}
{"radical": "CC(C)(C)C1=C[N]C(C#N)=N1", "anion": "CC(C)(C)c1c[n-]c(C#N)n1", "electron_affinity_kj_per_mol": 327}
{"radical": "CC(C)(C)C1=C[N]C(C(=O)O)=N1", "anion": "CC(C)(C)c1c[n-]c(C(=O)O)n1", "electron_affinity_kj_per_mol": 333}
{"radical": "CC(C)(C)C1=C[N]C([N+](=O)[O-])=N1", "anion": "CC(C)(C)c1c[n-]c([N+](=O)[O-])n1", "electron_affinity_kj_per_mol": 349}
{"radical": "CC(C)(C)c1c[nH]c(C([O])=O)n1", "anion": "CC(C)(C)c1c[nH]c(C(=O)[O-])n1", "electron_affinity_kj_per_mol": 374}